**Heats of reaction (calculated, isolated molecules, 298.15 K, machine-learned potential, ±0.7 kcal/mol)**

reaction	type	reaction enthalpy (kcal/mol)
C#CCc1ccc(-c2ccc(Cl)cc2)o1 + nitric acid (O[N+](=O)[O-]) → C#CCc1ccc(-c2ccc(Cl)c([N+](=O)[O-])c2)o1 + water (O)	nitration of the aromatic ring with nitric acid	-23.3
C#CCc1ccc(-c2ccc(Cl)cc2)o1 + hydrogen ([H][H]) → C=CCc1ccc(-c2ccc(Cl)cc2)o1	hydrogenation of the C#C bond to C=C	-41.2
C#CCc1ccc(-c2ccc(Cl)cc2)o1 + methane (C) → propyne (C#CC) + Cc1ccc(-c2ccc(Cl)cc2)o1	exchange of groups with methane	0.0
C#CCc1ccc(-c2ccc(Cl)cc2)o1 + chlorine (ClCl) → C#CC(Cl)c1ccc(-c2ccc(Cl)cc2)o1 + hydrogen chloride (Cl)	chlorination of a saturated carbon	-24.6
C#CCc1ccc(-c2ccc(Cl)cc2)o1 + nitric acid (O[N+](=O)[O-]) → C#CCc1ccc(-c2ccc(Cl)cc2[N+](=O)[O-])o1 + water (O)	nitration of the aromatic ring with nitric acid	-23.5
C#CCc1ccc(-c2ccc(Cl)cc2)o1 + chlorine (ClCl) → C#CCc1cc(Cl)c(-c2ccc(Cl)cc2)o1 + hydrogen chloride (Cl)	chlorination of the aromatic ring	-26.0
C#CCc1ccc(-c2ccc(Cl)cc2)o1 + chlorine (ClCl) → C#CCc1ccc(-c2ccc(Cl)c(Cl)c2)o1 + hydrogen chloride (Cl)	chlorination of the aromatic ring	-27.1
C#CCc1ccc(-c2ccc(Cl)cc2)o1 + methane (C) → acetylene (C#C) + CCc1ccc(-c2ccc(Cl)cc2)o1	exchange of groups with methane	5.2
C#CCc1ccc(Cl)o1 + chlorine (ClCl) → C#CCc1oc(Cl)cc1Cl + hydrogen chloride (Cl)	chlorination of the aromatic ring	-27.2
C#CCc1ccc(Cl)o1 + nitric acid (O[N+](=O)[O-]) → C#CCc1cc([N+](=O)[O-])c(Cl)o1 + water (O)	nitration of the aromatic ring with nitric acid	-25.6
C#CCc1ccc(Cl)o1 + hydrogen ([H][H]) → C=CCc1ccc(Cl)o1	hydrogenation of the C#C bond to C=C	-43.1
C#CCc1ccc(Cl)o1 + chlorine (ClCl) → C#CC(Cl)c1ccc(Cl)o1 + hydrogen chloride (Cl)	chlorination of a saturated carbon	-26.1
C#CCc1ccc(Cl)o1 + methane (C) → acetylene (C#C) + CCc1ccc(Cl)o1	exchange of groups with methane	3.3
C#CCc1ccc(Cl)o1 + nitric acid (O[N+](=O)[O-]) → C#CCc1oc(Cl)cc1[N+](=O)[O-] + water (O)	nitration of the aromatic ring with nitric acid	-27.4
C#CCc1ccc(Cl)o1 + methane (C) → propyne (C#CC) + Cc1ccc(Cl)o1	exchange of groups with methane	-2.0
C#CCc1ccc(Cl)o1 + chlorine (ClCl) → C#CCc1cc(Cl)c(Cl)o1 + hydrogen chloride (Cl)	chlorination of the aromatic ring	-25.5
C#CCc1ccc(SC)o1 + hydrogen ([H][H]) → C=CCc1ccc(SC)o1	hydrogenation of the C#C bond to C=C	-41.7
C#CCc1ccc(SC)o1 + chlorine (ClCl) → C#CCc1oc(SC)cc1Cl + hydrogen chloride (Cl)	chlorination of the aromatic ring	-26.7
C#CCc1ccc(SC)o1 + chlorine (ClCl) → C#CCc1cc(Cl)c(SC)o1 + hydrogen chloride (Cl)	chlorination of the aromatic ring	-27.1
C#CCc1ccc(SC)o1 + chlorine (ClCl) → C#CC(Cl)c1ccc(SC)o1 + hydrogen chloride (Cl)	chlorination of a saturated carbon	-24.5
C#CCc1ccc(SC)o1 + methane (C) → acetylene (C#C) + CCc1ccc(SC)o1	exchange of groups with methane	4.5
C#CCc1ccc(SC)o1 + chlorine (ClCl) → C#CCc1ccc(SCCl)o1 + hydrogen chloride (Cl)	chlorination of a saturated carbon	-27.6
C#CCc1ccc(SC)o1 + hydrogen peroxide (OO) → C#CCc1ccc(S(C)=O)o1 + water (O)	oxidation of the sulfur atom with hydrogen peroxide	-47.9
C#CCc1ccc(SC)o1 + methane (C) → propyne (C#CC) + CSc1ccc(C)o1	exchange of groups with methane	0.5
C#CCc1ccc([SiH3])o1 + chlorine (ClCl) → C#CC(Cl)c1ccc([SiH3])o1 + hydrogen chloride (Cl)	chlorination of a saturated carbon	-25.3
C#CCc1ccc([SiH3])o1 + chlorine (ClCl) → C#CCc1oc([SiH3])cc1Cl + hydrogen chloride (Cl)	chlorination of the aromatic ring	-26.6
C#CCc1ccc([SiH3])o1 + methane (C) → propyne (C#CC) + Cc1ccc([SiH3])o1	exchange of groups with methane	-1.0
C#CCc1ccc([SiH3])o1 + nitric acid (O[N+](=O)[O-]) → C#CCc1oc([SiH3])cc1[N+](=O)[O-] + water (O)	nitration of the aromatic ring with nitric acid	-27.4
C#CCc1ccc([SiH3])o1 + nitric acid (O[N+](=O)[O-]) → C#CCc1cc([N+](=O)[O-])c([SiH3])o1 + water (O)	nitration of the aromatic ring with nitric acid	-29.9
C#CCc1ccc([SiH3])o1 + hydrogen ([H][H]) → C=CCc1ccc([SiH3])o1	hydrogenation of the C#C bond to C=C	-42.1
C#CCc1ccc([SiH3])o1 + methane (C) → acetylene (C#C) + CCc1ccc([SiH3])o1	exchange of groups with methane	4.4
C#CCc1ccc([SiH3])o1 + chlorine (ClCl) → C#CCc1cc(Cl)c([SiH3])o1 + hydrogen chloride (Cl)	chlorination of the aromatic ring	-27.6
C#Cc1ccc(-c2ccc(F)cc2)o1 + nitric acid (O[N+](=O)[O-]) → C#Cc1ccc(-c2ccc(F)c([N+](=O)[O-])c2)o1 + water (O)	nitration of the aromatic ring with nitric acid	-23.0
C#Cc1ccc(-c2ccc(F)cc2)o1 + chlorine (ClCl) → C#Cc1ccc(-c2ccc(F)cc2Cl)o1 + hydrogen chloride (Cl)	chlorination of the aromatic ring	-26.6
C#Cc1ccc(-c2ccc(F)cc2)o1 + methane (C) → acetylene (C#C) + Cc1ccc(-c2ccc(F)cc2)o1	exchange of groups with methane	5.3
C#Cc1ccc(-c2ccc(F)cc2)o1 + nitric acid (O[N+](=O)[O-]) → C#Cc1cc([N+](=O)[O-])c(-c2ccc(F)cc2)o1 + water (O)	nitration of the aromatic ring with nitric acid	-24.2
C#Cc1ccc(-c2ccc(F)cc2)o1 + chlorine (ClCl) → C#Cc1oc(-c2ccc(F)cc2)cc1Cl + hydrogen chloride (Cl)	chlorination of the aromatic ring	-26.1
C#Cc1ccc(-c2ccc(F)cc2)o1 + hydrogen ([H][H]) → C=Cc1ccc(-c2ccc(F)cc2)o1	hydrogenation of the C#C bond to C=C	-44.4
C#Cc1ccc(C(=O)OO)o1 + chlorine (ClCl) → C#Cc1cc(Cl)c(C(=O)OO)o1 + hydrogen chloride (Cl)	chlorination of the aromatic ring	-23.9
C#Cc1ccc(C(=O)OO)o1 + nitric acid (O[N+](=O)[O-]) → C#Cc1oc(C(=O)OO)cc1[N+](=O)[O-] + water (O)	nitration of the aromatic ring with nitric acid	-22.5
C#Cc1ccc(C(=O)OO)o1 + hydrogen ([H][H]) → C#Cc1ccc(C(=O)O)o1 + water (O)	reduction of the hydroperoxide with hydrogen	-79.6
C#Cc1ccc(C(=O)OO)o1 + methane (C) → C#Cc1ccc(C)o1 + performic acid (O=COO)	exchange of groups with methane	4.9
C#Cc1ccc(C(=O)OO)o1 + methane (C) → acetylene (C#C) + Cc1ccc(C(=O)OO)o1	exchange of groups with methane	3.5
C#Cc1ccc(C(=O)OO)o1 + chlorine (ClCl) → C#Cc1oc(C(=O)OO)cc1Cl + hydrogen chloride (Cl)	chlorination of the aromatic ring	-25.0
C#Cc1ccc(C(=O)OO)o1 + dimethyl sulfide (CSC) → C#Cc1ccc(C(=O)O)o1 + dimethyl sulfoxide (CS(C)=O)	oxidation of dimethyl sulfide by the hydroperoxide	-49.1
C#Cc1ccc(C(=O)OO)o1 + nitric acid (O[N+](=O)[O-]) → C#Cc1cc([N+](=O)[O-])c(C(=O)OO)o1 + water (O)	nitration of the aromatic ring with nitric acid	-18.0
C#Cc1ccc(C(C)=O)o1 + nitric acid (O[N+](=O)[O-]) → C#Cc1oc(C(C)=O)cc1[N+](=O)[O-] + water (O)	nitration of the aromatic ring with nitric acid	-23.6
C#Cc1ccc(C(C)=O)o1 + methylamine (CN) → C#Cc1ccc(C(C)=NC)o1 + water (O)	imine formation with methylamine	-0.8
C#Cc1ccc(C(C)=O)o1 + nitric acid (O[N+](=O)[O-]) → C#Cc1cc([N+](=O)[O-])c(C(C)=O)o1 + water (O)	nitration of the aromatic ring with nitric acid	-19.2
C#Cc1ccc(C(C)=O)o1 + hydroxylamine (NO) → C#Cc1ccc(C(C)=NO)o1 + water (O)	oxime formation	-10.9
C#Cc1ccc(C(C)=O)o1 + methanol (CO) → C#Cc1ccc(C(C)(O)OC)o1	addition of methanol to the carbonyl group	-6.3
C#Cc1ccc(C(C)=O)o1 + hydrogen ([H][H]) → C#Cc1ccc(C(C)O)o1	hydrogenation of the C=O bond	-12.2
C#Cc1ccc(C(C)=O)o1 + water (O) → C#Cc1ccc(C(C)(O)O)o1	hydration of the carbonyl group	-1.0
C#Cc1ccc(C(C)=O)o1 + chlorine (ClCl) → C#Cc1oc(C(C)=O)cc1Cl + hydrogen chloride (Cl)	chlorination of the aromatic ring	-25.6
C#Cc1ccc(C(F)(F)F)o1 + chlorine (ClCl) → C#Cc1cc(Cl)c(C(F)(F)F)o1 + hydrogen chloride (Cl)	chlorination of the aromatic ring	-22.8
C#Cc1ccc(C(F)(F)F)o1 + hydrogen ([H][H]) → C=Cc1ccc(C(F)(F)F)o1	hydrogenation of the C#C bond to C=C	-45.0
C#Cc1ccc(C(F)(F)F)o1 + methane (C) → acetylene (C#C) + Cc1ccc(C(F)(F)F)o1	exchange of groups with methane	3.8
C#Cc1ccc(C(F)(F)F)o1 + nitric acid (O[N+](=O)[O-]) → C#Cc1oc(C(F)(F)F)cc1[N+](=O)[O-] + water (O)	nitration of the aromatic ring with nitric acid	-23.0
C#Cc1ccc(C(F)(F)F)o1 + chlorine (ClCl) → C#Cc1oc(C(F)(F)F)cc1Cl + hydrogen chloride (Cl)	chlorination of the aromatic ring	-25.1
C#Cc1ccc(C(F)(F)F)o1 + nitric acid (O[N+](=O)[O-]) → C#Cc1cc([N+](=O)[O-])c(C(F)(F)F)o1 + water (O)	nitration of the aromatic ring with nitric acid	-20.2
C#Cc1ccc(C(F)(F)F)o1 + methane (C) → C#Cc1ccc(C)o1 + fluoroform (FC(F)F)	exchange of groups with methane	-0.4
C#Cc1ccc(C=O)o1 + water (O) → C#Cc1ccc(C(O)O)o1	hydration of the carbonyl group	-3.5
C#Cc1ccc(C=O)o1 + methane (C) → acetylene (C#C) + Cc1ccc(C=O)o1	exchange of groups with methane	4.1
C#Cc1ccc(C=O)o1 + methylamine (CN) → C#Cc1ccc(C=NC)o1 + water (O)	imine formation with methylamine	-6.1
C#Cc1ccc(C=O)o1 + chlorine (ClCl) → C#Cc1oc(C=O)cc1Cl + hydrogen chloride (Cl)	chlorination of the aromatic ring	-25.4
C#Cc1ccc(C=O)o1 + hydrogen cyanide (C#N) → C#Cc1ccc(C(O)C#N)o1	addition of hydrogen cyanide to the carbonyl group	-8.5
C#Cc1ccc(C=O)o1 + hydroxylamine (NO) → C#Cc1ccc(C=NO)o1 + water (O)	oxime formation	-14.0
C#Cc1ccc(C=O)o1 + nitric acid (O[N+](=O)[O-]) → C#Cc1cc([N+](=O)[O-])c(C=O)o1 + water (O)	nitration of the aromatic ring with nitric acid	-22.3
C#Cc1ccc(C=O)o1 + chlorine (ClCl) → C#Cc1cc(Cl)c(C=O)o1 + hydrogen chloride (Cl)	chlorination of the aromatic ring	-24.4
C#Cc1ccc(Cl)o1 + nitric acid (O[N+](=O)[O-]) → C#Cc1oc(Cl)cc1[N+](=O)[O-] + water (O)	nitration of the aromatic ring with nitric acid	-24.0
C#Cc1ccc(Cl)o1 + nitric acid (O[N+](=O)[O-]) → C#Cc1cc([N+](=O)[O-])c(Cl)o1 + water (O)	nitration of the aromatic ring with nitric acid	-23.6
C#Cc1ccc(Cl)o1 + chlorine (ClCl) → C#Cc1cc(Cl)c(Cl)o1 + hydrogen chloride (Cl)	chlorination of the aromatic ring	-25.1
C#Cc1ccc(Cl)o1 + hydrogen ([H][H]) → C=Cc1ccc(Cl)o1	hydrogenation of the C#C bond to C=C	-44.7
C#Cc1ccc(Cl)o1 + methane (C) → acetylene (C#C) + Cc1ccc(Cl)o1	exchange of groups with methane	4.7
C#Cc1ccc(Cl)o1 + chlorine (ClCl) → C#Cc1oc(Cl)cc1Cl + hydrogen chloride (Cl)	chlorination of the aromatic ring	-25.6
C#Cc1ccc(OC)o1 + chlorine (ClCl) → C#Cc1cc(Cl)c(OC)o1 + hydrogen chloride (Cl)	chlorination of the aromatic ring	-24.0
C#Cc1ccc(OC)o1 + nitric acid (O[N+](=O)[O-]) → C#Cc1oc(OC)cc1[N+](=O)[O-] + water (O)	nitration of the aromatic ring with nitric acid	-25.8
C#Cc1ccc(OC)o1 + methane (C) → acetylene (C#C) + COc1ccc(C)o1	exchange of groups with methane	5.8
C#Cc1ccc(OC)o1 + chlorine (ClCl) → C#Cc1ccc(OCCl)o1 + hydrogen chloride (Cl)	chlorination of a saturated carbon	-28.6
C#Cc1ccc(OC)o1 + chlorine (ClCl) → C#Cc1oc(OC)cc1Cl + hydrogen chloride (Cl)	chlorination of the aromatic ring	-26.4
C#Cc1ccc(OC)o1 + nitric acid (O[N+](=O)[O-]) → C#Cc1cc([N+](=O)[O-])c(OC)o1 + water (O)	nitration of the aromatic ring with nitric acid	-25.8
C#Cc1ccc(OC)o1 + hydrogen ([H][H]) → C=Cc1ccc(OC)o1	hydrogenation of the C#C bond to C=C	-44.3
C=C(C)c1ccc(-c2ccc(N)cc2)o1 + methane (C) → C=Cc1ccc(-c2ccc(N)cc2)o1 + ethane (CC)	exchange of groups with methane	6.0
C=C(C)c1ccc(-c2ccc(N)cc2)o1 + hydrogen ([H][H]) → CC(C)c1ccc(-c2ccc(N)cc2)o1	hydrogenation of the C=C bond	-25.2
C=C(C)c1ccc(-c2ccc(N)cc2)o1 + nitric acid (O[N+](=O)[O-]) → C=C(C)c1ccc(-c2ccc(N)c([N+](=O)[O-])c2)o1 + water (O)	nitration of the aromatic ring with nitric acid	-32.2
C=C(C)c1ccc(-c2ccc(N)cc2)o1 + hydrogen chloride (Cl) → CC(C)(Cl)c1ccc(-c2ccc(N)cc2)o1	addition of hydrogen chloride to the C=C bond	-12.4
C=C(C)c1ccc(-c2ccc(N)cc2)o1 + chlorine (ClCl) → C=C(C)c1ccc(-c2ccc(N)cc2Cl)o1 + hydrogen chloride (Cl)	chlorination of the aromatic ring	-27.7
C=C(C)c1ccc(-c2ccc(N)cc2)o1 + chlorine (ClCl) → C=C(C)c1oc(-c2ccc(N)cc2)cc1Cl + hydrogen chloride (Cl)	chlorination of the aromatic ring	-25.6
C=C(C)c1ccc(-c2ccc(N)cc2)o1 + hydrogen chloride (Cl) → CC(CCl)c1ccc(-c2ccc(N)cc2)o1	addition of hydrogen chloride to the C=C bond	-9.5
C=C(C)c1ccc(-c2ccc(N)cc2)o1 + hydrogen bromide (Br) → CC(C)(Br)c1ccc(-c2ccc(N)cc2)o1	addition of hydrogen bromide to the C=C bond	-14.7